# Calculated bond dissociation enthalpies (gas phase, 298.15 K, machine-learned potential, ±2 kJ/mol)

## N#CC(CO)NC(=O)c1ccccc1

bond: radicals formed | bond dissociation enthalpy (kJ/mol)
C-C: [C]#N + O=C(N[CH]CO)c1ccccc1 | 459.6
C-C: N#C[CH]NC(=O)c1ccccc1 + [CH2]O | 306.3
C-O: [CH2]C(C#N)NC(=O)c1ccccc1 + [OH] | 407.0
C-N: N#C[CH]CO + [NH]C(=O)c1ccccc1 | 363.1
C-N: N#CC([NH])CO + O=[C]c1ccccc1 | 403.6
C-C: N#CC(CO)N[C]=O + [c]1ccccc1 | 429.3
C-H: N#C[C](CO)NC(=O)c1ccccc1 + [H] | 356.9
C-H: N#CC([CH]O)NC(=O)c1ccccc1 + [H] | 391.6
O-H: N#CC(C[O])NC(=O)c1ccccc1 + [H] | 447.0
N-H: N#CC(CO)[N]C(=O)c1ccccc1 + [H] | 450.1
C-H: N#CC(CO)NC(=O)c1[c]cccc1 + [H] | 464.2
C-H: N#CC(CO)NC(=O)c1c[c]ccc1 + [H] | 472.3
C-H: N#CC(CO)NC(=O)c1cc[c]cc1 + [H] | 472.7

## O=C(NCS(=O)(=O)C1CCCCC1CO)c1ccccc1

C-N: O=[C]c1ccccc1 + [NH]CS(=O)(=O)C1CCCCC1CO | 408.8
C-N: [NH]C(=O)c1ccccc1 + [CH2]S(=O)(=O)C1CCCCC1CO | 411.1
C-S: [CH2]NC(=O)c1ccccc1 + O=[S](=O)C1CCCCC1CO | 269.9
C-S: O=C(NC[S](=O)=O)c1ccccc1 + OCC1[CH]CCCC1 | 309.3
C-C: O=C(NCS(=O)(=O)C1[CH]CCCC1)c1ccccc1 + [CH2]O | 366.7
C-O: [CH2]C1CCCCC1S(=O)(=O)CNC(=O)c1ccccc1 + [OH] | 402.4
C-C: O=[C]NCS(=O)(=O)C1CCCCC1CO + [c]1ccccc1 | 439.8
N-H: O=C([N]CS(=O)(=O)C1CCCCC1CO)c1ccccc1 + [H] | 460.5
C-H: O=C(N[CH]S(=O)(=O)C1CCCCC1CO)c1ccccc1 + [H] | 393.0
C-H: O=C(NCS(=O)(=O)[C]1CCCCC1CO)c1ccccc1 + [H] | 401.3
C-H: O=C(NCS(=O)(=O)C1[CH]CCCC1CO)c1ccccc1 + [H] | 409.6
C-H: O=C(NCS(=O)(=O)C1C[CH]CCC1CO)c1ccccc1 + [H] | 416.1
C-H: O=C(NCS(=O)(=O)C1CC[CH]CC1CO)c1ccccc1 + [H] | 415.8
C-H: O=C(NCS(=O)(=O)C1CCC[CH]C1CO)c1ccccc1 + [H] | 416.2
C-H: O=C(NCS(=O)(=O)C1CCCC[C]1CO)c1ccccc1 + [H] | 396.8
C-H: O=C(NCS(=O)(=O)C1CCCCC1[CH]O)c1ccccc1 + [H] | 390.7
O-H: [O]CC1CCCCC1S(=O)(=O)CNC(=O)c1ccccc1 + [H] | 453.4
C-H: O=C(NCS(=O)(=O)C1CCCCC1CO)c1[c]cccc1 + [H] | 464.7
C-H: O=C(NCS(=O)(=O)C1CCCCC1CO)c1c[c]ccc1 + [H] | 473.8
C-H: O=C(NCS(=O)(=O)C1CCCCC1CO)c1cc[c]cc1 + [H] | 473.1

## C=CCC(C=C)CC(C=C)N(C)C

C-C: [CH]=C + [CH2]C(C=C)CC(C=C)N(C)C | 418.1
C-C: [CH2]C=C + C=C[CH]CC(C=C)N(C)C | 247.1
C-C: C=CC[CH]CC(C=C)N(C)C + [CH]=C | 413.9
C-C: C=C[CH]CC=C + [CH2]C(C=C)N(C)C | 305.9
C-C: [CH2]C(C=C)CC=C + C=C[CH]N(C)C | 281.9
C-C: C=CCC(C=C)C[CH]N(C)C + [CH]=C | 378.9
C-N: C=C[CH]CC(C=C)CC=C + C[N]C | 263.5
C-N: C=CCC(C=C)CC(C=C)[N]C + [CH3] | 316.7
C-H: [CH]=CCC(C=C)CC(C=C)N(C)C + [H] | 460.5
C-H: C=[C]CC(C=C)CC(C=C)N(C)C + [H] | 448.1
C-H: C=C[CH]C(C=C)CC(C=C)N(C)C + [H] | 362.9
C-H: C=CC[C](C=C)CC(C=C)N(C)C + [H] | 346.3
C-H: C=[C]C(CC=C)CC(C=C)N(C)C + [H] | 445.7
C-H: [CH]=CC(CC=C)CC(C=C)N(C)C + [H] | 459.2
C-H: C=CCC([CH]C(C=C)N(C)C)C=C + [H] | 404.5
C-H: C=CCC(C=C)C[C](C=C)N(C)C + [H] | 324.4
C-H: C=[C]C(CC(C=C)CC=C)N(C)C + [H] | 447.4
C-H: [CH]=CC(CC(C=C)CC=C)N(C)C + [H] | 458.1
C-H: [CH2]N(C)C(C=C)CC(C=C)CC=C + [H] | 387.1